**Enthalpies of isomers, computed (gas phase, 298.15 K)**

C9H14N3O3PS (±1.1 kJ/mol):

isomer	ΔH relative to the lowest isomer listed (kJ/mol)
CS/C(=N\O)n1ccc(C(=O)OCP(C)C)n1	0.0
CS/C(=N/O)n1ccc(C(=O)OCP(C)C)n1	0.4

C14H18N2O3 (±1.2 kJ/mol):

isomer	ΔH relative to the lowest isomer listed (kJ/mol)
C=C[C@]1(CC(=O)c2cnno2)CC[C@@H]2CCC[C@@H]2O1	0.0
C=C[C@]1(CC(=O)c2cnno2)CC[C@H]2CCC[C@H]2O1	0.9
C=C[C@]1(CC(=O)c2cnno2)CC[C@@H]2CCC[C@H]2O1	5.0
C=C[C@]1(CC(=O)c2cnno2)CC[C@H]2CCC[C@@H]2O1	8.5

C9H14FN5O3S2 (±4 kJ/mol):

isomer	ΔH relative to the lowest isomer listed (kJ/mol)
NS(=O)(=O)[C@H]1C[C@H](SCc2nnn[nH]2)[C@H]2O[C@H](F)C[C@H]21	0.0
CN(C)[C@H](C=O)S[C@H]1N[C@@](F)(CSc2nnno2)CO1	221.1